Conformers, calculated (isolated molecules, atoms numbered as in the SMILES, hydrogens last, from a machine-learned potential, ±0.4 kJ/mol):

**O=C(N[C@H]1NC[C@H]2[C@@H]1CCC[C@@H]2C(F)F)n1cnnc1**

| conformer | shape | relative energy (kJ/mol) |
| --- | --- | --- |
| 1 | O1-C2-N3-C4 -3°; C2-N3-C4-N5 174°; C11-C12-C13-F14 -62°; O1-C2-N16-C17 9° | 0.0 |
| 2 | O1-C2-N3-C4 9°; C2-N3-C4-N5 74°; C11-C12-C13-F14 180°; O1-C2-N16-C17 167° | 2.9 |
| 3 | O1-C2-N3-C4 -1°; C2-N3-C4-N5 169°; C11-C12-C13-F14 63°; O1-C2-N16-C17 7° | 3.4 |
| 4 | O1-C2-N3-C4 6°; C2-N3-C4-N5 175°; C11-C12-C13-F14 48°; O1-C2-N16-C17 -11° | 8.6 |

**O=CC[C@H](S)CCc1ccccc1**

| conformer | shape | relative energy (kJ/mol) |
| --- | --- | --- |
| 1 | O1-C2-C3-C4 0°; C2-C3-C4-S5 66°; C3-C4-S5-H18 -67°; C3-C4-C6-C7 -167°; C4-C6-C7-C8 60° | 0.0 |
| 2 | O1-C2-C3-C4 -6°; C2-C3-C4-S5 -67°; C3-C4-S5-H18 68°; C3-C4-C6-C7 -62°; C4-C6-C7-C8 -56° | 2.6 |
| 3 | O1-C2-C3-C4 -126°; C2-C3-C4-S5 -168°; C3-C4-S5-H18 -62°; C3-C4-C6-C7 -171°; C4-C6-C7-C8 59° | 3.3 |
| 4 | O1-C2-C3-C4 -3°; C2-C3-C4-S5 -72°; C3-C4-S5-H18 63°; C3-C4-C6-C7 -89°; C4-C6-C7-C8 60° | 3.8 |
| 5 | O1-C2-C3-C4 -1°; C2-C3-C4-S5 66°; C3-C4-S5-H18 -66°; C3-C4-C6-C7 -168°; C4-C6-C7-C8 180° | 5.0 |